Computed conformers (isolated molecules, atoms numbered as in the SMILES, hydrogens last, from a machine-learned potential, ±0.4 kJ/mol)

**C#C[C@@]12CCC[C@H]1[C@@H](O[C@@]1(OCC)C[C@@H]3SCS[C@@H]3CN1)C2**

| conformer | shape | energy above the lowest (kJ/mol) |
| --- | --- | --- |
| 1 | C7-C8-O9-C10 -171°; C8-O9-C10-O11 49°; O9-C10-O11-C12 60°; C10-O11-C12-C13 -167°; O9 on C10 axial; O11 on C10 equatorial; S16 on C15 equatorial; S18 on C19 axial | 0.0 |
| 2 | C7-C8-O9-C10 -89°; C8-O9-C10-O11 -39°; O9-C10-O11-C12 -70°; C10-O11-C12-C13 175° | 1.8 |
| 3 | C7-C8-O9-C10 -94°; C8-O9-C10-O11 48°; O9-C10-O11-C12 170°; C10-O11-C12-C13 162°; O9 on C10 axial; O11 on C10 equatorial; S16 on C15 equatorial; S18 on C19 axial | 2.1 |
| 4 | C7-C8-O9-C10 -166°; C8-O9-C10-O11 -46°; O9-C10-O11-C12 -179°; C10-O11-C12-C13 -110°; O9 on C10 axial; O11 on C10 equatorial; S16 on C15 equatorial; S18 on C19 axial | 9.0 |
| 5 | C7-C8-O9-C10 -172°; C8-O9-C10-O11 48°; O9-C10-O11-C12 153°; C10-O11-C12-C13 68°; O9 on C10 axial; O11 on C10 equatorial; S16 on C15 equatorial; S18 on C19 axial | 11.4 |

**C#C[C@@]12CCCC[C@]1(CN)SCNC2**

| conformer | shape | energy above the lowest (kJ/mol) |
| --- | --- | --- |
| 1 | C7-C8-C9-N10 -57°; C8-C9-N10-H26 61°; C2 on C3 equatorial; C14 on C3 axial; C9 on C8 axial; S11 on C8 equatorial; C2 on C3 axial; C4 on C3 equatorial; C7 on C8 axial; C9 on C8 equatorial | 0.0 |
| 2 | C7-C8-C9-N10 70°; C8-C9-N10-H26 -158°; C2 on C3 equatorial; C14 on C3 axial; C9 on C8 axial; S11 on C8 equatorial; C2 on C3 axial; C4 on C3 equatorial; C7 on C8 axial; C9 on C8 equatorial | 11.8 |
| 3 | C7-C8-C9-N10 -151°; C8-C9-N10-H26 -64°; C2 on C3 equatorial; C14 on C3 axial; C9 on C8 axial; S11 on C8 equatorial; C2 on C3 axial; C4 on C3 equatorial; C7 on C8 axial; C9 on C8 equatorial | 14.0 |
| 4 | C7-C8-C9-N10 -56°; C8-C9-N10-H26 -60°; C2 on C3 equatorial; C14 on C3 axial; C9 on C8 axial; S11 on C8 equatorial; C2 on C3 axial; C4 on C3 equatorial; C7 on C8 axial; C9 on C8 equatorial | 22.2 |

**C#C[C@@]12CCCC[C@@]1(SC1CCCCCC1)CC[C@H]1CCCN[C@@H]12**

| conformer | shape | energy above the lowest (kJ/mol) |
| --- | --- | --- |
| 1 | C7-C8-S9-C10 59°; C8-S9-C10-C11 136° | 0.0 |
| 2 | C7-C8-S9-C10 39°; C8-S9-C10-C11 67° | 2.1 |
| 3 | C7-C8-S9-C10 175°; C8-S9-C10-C11 157° | 16.0 |
| 4 | C7-C8-S9-C10 -71°; C8-S9-C10-C11 130° | 18.2 |
| 5 | C7-C8-S9-C10 56°; C8-S9-C10-C11 -77° | 22.7 |

**C#C[C@@]12CCCC[C@@]13CCCO[C@@H]3C2**

| conformer | shape | energy above the lowest (kJ/mol) |
| --- | --- | --- |
| 1 | C2 on C3 equatorial; C14 on C3 axial; C9 on C8 axial; C13 on C8 axial; C7 on C8 axial; C3 on C8 equatorial; C14 on C13 equatorial | 0.0 |
| 2 | differs in other angles | 9.6 |
| 3 | differs in other angles | 13.9 |
| 4 | differs in other angles | 18.7 |
| 5 | differs in other angles | 24.8 |

**C#C[C@@]12CCCC[C@@]13CCCO[C@H]3C2**

| conformer | shape | energy above the lowest (kJ/mol) |
| --- | --- | --- |
| 1 | differs in other angles | 0.0 |
| 2 | differs in other angles | 13.6 |
| 3 | differs in other angles | 15.9 |
| 4 | differs in other angles | 19.1 |
| 5 | differs in other angles | 20.9 |

**C#C[C@@]12CCCC[C@]13CCCO[C@@H]3C2**

| conformer | shape | energy above the lowest (kJ/mol) |
| --- | --- | --- |
| 1 | C2 on C3 axial; C14 on C3 equatorial; C9 on C8 axial; C13 on C8 equatorial; C7 on C8 axial; C3 on C8 axial; C14 on C13 axial | 0.0 |
| 2 | differs in other angles | 8.6 |
| 3 | differs in other angles | 22.8 |